**Bonds broken and formed (computed, isolated molecules, 298.15 K, bond dissociation enthalpies in kcal/mol, from a machine-learned potential, ±0.5 kcal/mol)**

CCCCCN=[N+]=[N-] + hydrogen bromide, Br -> [N-]=[N+]=NCCCCBr + methane, C: ΔH 0.3 kcal/mol
  broken: C-C in CCCCCN=[N+]=[N-] 89.5, Br-H in hydrogen bromide, Br 87.2
  formed: C-Br in [N-]=[N+]=NCCCCBr 71.7, C-H in methane, C 104.7

CC(=O)OCC(=O)CC(O)CO + hydrogen chloride, Cl -> O=C(Cl)CC(O)CO + methyl acetate, COC(C)=O: ΔH 3.6 kcal/mol
  broken: C-C in CC(=O)OCC(=O)CC(O)CO 83.1, Cl-H in hydrogen chloride, Cl 103.0
  formed: C-Cl in O=C(Cl)CC(O)CO 83.1, C-H in methyl acetate, COC(C)=O 99.4